**Proton affinities, calculated (isolated molecules, 298.15 K, ±1.8 kJ/mol)**

C=C(F)C1CO1:

ion formed: atom | proton affinity (kJ/mol)
C=C(F)C1C[OH+]1: O | 782.7

C=C(N)C1CO1:

C=C([NH3+])C1CO1: N | 870.5

C=C(O)C1CO1:

C=C(O)C1C[OH+]1: O | 806.6

C=C(OC(F)(F)F)C1CO1:

C=C(OC(F)(F)F)C1C[OH+]1: O | 788.4